Effects of one substituent, calculated (gas phase, 298.15 K, ±0.02 eV)

Bond dissociation enthalpy:

substituent	molecule	product	bond dissociation enthalpy (eV)
carboxy	O=CC1CN(C(=O)O)CCO1	O=C[C]1CN(C(=O)O)CCO1 + [H]	3.636
phenyl	O=CC1CN(c2ccccc2)CCO1	O=C[C]1CN(c2ccccc2)CCO1 + [H]	3.614
acetyl	CC(=O)N1CCOC(C=O)C1	CC(=O)N1CCO[C](C=O)C1 + [H]	3.615
carbamoyl	NC(=O)N1CCOC(C=O)C1	NC(=O)N1CCO[C](C=O)C1 + [H]	3.597
formyl	O=CC1CN(C=O)CCO1	O=C[C]1CN(C=O)CCO1 + [H]	3.641
nitro	O=CC1CN([N+](=O)[O-])CCO1	O=C[C]1CN([N+](=O)[O-])CCO1 + [H]	3.669
ethynyl	C#CN1CCOC(C=O)C1	C#CN1CCO[C](C=O)C1 + [H]	3.643
vinyl	C=CN1CCOC(C=O)C1	C=CN1CCO[C](C=O)C1 + [H]	3.613
methoxycarbonyl	COC(=O)N1CCOC(C=O)C1	COC(=O)N1CCO[C](C=O)C1 + [H]	3.643
cyano	N#CN1CCOC(C=O)C1	N#CN1CCO[C](C=O)C1 + [H]	3.672

substituent	molecule	product	bond dissociation enthalpy (eV)
methoxy	CON1CCC(CN)C1	CON1CC[C](CN)C1 + [H]	4.189
acetoxy	CC(=O)ON1CCC(CN)C1	CC(=O)ON1CC[C](CN)C1 + [H]	4.200
fluoro	NCC1CCN(F)C1	NC[C]1CCN(F)C1 + [H]	4.206
ethynyl	C#CN1CCC(CN)C1	C#CN1CC[C](CN)C1 + [H]	4.183
hydroxymethyl	NCC1CCN(CO)C1	NC[C]1CCN(CO)C1 + [H]	4.185
phenyl	NCC1CCN(c2ccccc2)C1	NC[C]1CCN(c2ccccc2)C1 + [H]	4.193
vinyl	C=CN1CCC(CN)C1	C=CN1CC[C](CN)C1 + [H]	4.188
carbamoyl	NCC1CCN(C(N)=O)C1	NC[C]1CCN(C(N)=O)C1 + [H]	4.217
nitro	NCC1CCN([N+](=O)[O-])C1	NC[C]1CCN([N+](=O)[O-])C1 + [H]	4.195
methylsulfonyl	CS(=O)(=O)N1CCC(CN)C1	CS(=O)(=O)N1CC[C](CN)C1 + [H]	4.194
ethyl	CCN1CCC(CN)C1	CCN1CC[C](CN)C1 + [H]	4.183
dimethylamino	CN(C)N1CCC(CN)C1	CN(C)N1CC[C](CN)C1 + [H]	4.188

Deprotonation enthalpy:

substituent	molecule	product	deprotonation enthalpy (eV)
hydroxy	OCC(O)CC1CCC1	[O-]CC(O)CC1CCC1	15.730
cyanomethyl	N#CCC(CO)CC1CCC1	N#CCC(C[O-])CC1CCC1	15.686
methylthio	CSC(CO)CC1CCC1	CSC(C[O-])CC1CCC1	16.040
hydroxymethyl	OCC(CO)CC1CCC1	[O-]CC(CO)CC1CCC1	15.541
cyclobutyl	OCC(CC1CCC1)C1CCC1	[O-]CC(CC1CCC1)C1CCC1	16.127
methoxy	COC(CO)CC1CCC1	COC(C[O-])CC1CCC1	16.169
H	OCCCC1CCC1	[O-]CCCC1CCC1	16.253